Calculated conformers (isolated molecules, atoms numbered as in the SMILES, hydrogens last, from a machine-learned potential, ±0.004 eV)

**C[Si](C)(C)[SiH2]OCc1ccc([N+](=O)[O-])cc1**

conformer: shape | ΔE (eV)
- 1: C1-Si2-Si5-O6 51°; Si2-Si5-O6-C7 84°; Si5-O6-C7-C8 -82°; O6-C7-C8-C9 140°; C10-C11-N12-O13 -179° | 0.000
- 2: C1-Si2-Si5-O6 59°; Si2-Si5-O6-C7 -178°; Si5-O6-C7-C8 174°; O6-C7-C8-C9 -6°; C10-C11-N12-O13 1° | 0.013
- 3: C1-Si2-Si5-O6 64°; Si2-Si5-O6-C7 177°; Si5-O6-C7-C8 -84°; O6-C7-C8-C9 -28°; C10-C11-N12-O13 0° | 0.028
- 4: C1-Si2-Si5-O6 176°; Si2-Si5-O6-C7 178°; Si5-O6-C7-C8 -86°; O6-C7-C8-C9 150°; C10-C11-N12-O13 0° | 0.030

**Cc1cccc(/C=C\CO)c1**

- 1: C5-C6-C7-C8 141°; C7-C8-C9-O10 -137°; C8-C9-O10-H22 60° | 0.000
- 2: C5-C6-C7-C8 -34°; C7-C8-C9-O10 89°; C8-C9-O10-H22 49° | 0.014
- 3: C5-C6-C7-C8 141°; C7-C8-C9-O10 107°; C8-C9-O10-H22 -42° | 0.029
- 4: C5-C6-C7-C8 143°; C7-C8-C9-O10 98°; C8-C9-O10-H22 169° | 0.033
- 5: C5-C6-C7-C8 -38°; C7-C8-C9-O10 98°; C8-C9-O10-H22 169° | 0.034

**CCO[C@@H]1CCCC[C@@H]2[C@@H]1CCCS[C@@H]2C(=O)Nc1cccnc1**

- 1: C1-C2-O3-C4 -168°; C2-O3-C4-C5 -73°; S14-C15-C16-O17 -166°; C15-C16-N18-C19 177°; C16-N18-C19-C20 3° | 0.000
- 2: C1-C2-O3-C4 -180°; C2-O3-C4-C5 -151°; S14-C15-C16-O17 -166°; C15-C16-N18-C19 177°; C16-N18-C19-C20 3° | 0.096
- 3: C1-C2-O3-C4 -169°; C2-O3-C4-C5 -64°; S14-C15-C16-O17 -150°; C15-C16-N18-C19 178°; C16-N18-C19-C20 -7° | 0.121
- 4: C1-C2-O3-C4 72°; C2-O3-C4-C5 -106°; S14-C15-C16-O17 -170°; C15-C16-N18-C19 179°; C16-N18-C19-C20 176° | 0.137
- 5: C1-C2-O3-C4 -83°; C2-O3-C4-C5 -82°; S14-C15-C16-O17 -175°; C15-C16-N18-C19 180°; C16-N18-C19-C20 177° | 0.180

**CCO[C@@H]1CCCC[C@@H]2[C@H]1CCCS[C@@H]2C(=O)Nc1cccnc1**

- 1: C1-C2-O3-C4 -170°; C2-O3-C4-C5 -80°; S14-C15-C16-O17 158°; C15-C16-N18-C19 -172°; C16-N18-C19-C20 -9° | 0.000
- 2: C1-C2-O3-C4 180°; C2-O3-C4-C5 -89°; S14-C15-C16-O17 -150°; C15-C16-N18-C19 179°; C16-N18-C19-C20 -12° | 0.023
- 3: C1-C2-O3-C4 85°; C2-O3-C4-C5 -147°; S14-C15-C16-O17 168°; C15-C16-N18-C19 -178°; C16-N18-C19-C20 -178° | 0.104
- 4: C1-C2-O3-C4 -80°; C2-O3-C4-C5 -77°; S14-C15-C16-O17 -97°; C15-C16-N18-C19 -171°; C16-N18-C19-C20 -18° | 0.139
- 5: C1-C2-O3-C4 -176°; C2-O3-C4-C5 -78°; S14-C15-C16-O17 -43°; C15-C16-N18-C19 175°; C16-N18-C19-C20 178° | 0.161

**CCO[C@@H]1CCCC[C@@H]2[C@H]1CCCS[C@H]2C(=O)Nc1cccnc1**

- 1: C1-C2-O3-C4 -174°; C2-O3-C4-C5 -156°; S14-C15-C16-O17 -171°; C15-C16-N18-C19 178°; C16-N18-C19-C20 -2° | 0.000
- 2: C1-C2-O3-C4 -179°; C2-O3-C4-C5 -84°; S14-C15-C16-O17 141°; C15-C16-N18-C19 180°; C16-N18-C19-C20 7° | 0.015
- 3: C1-C2-O3-C4 172°; C2-O3-C4-C5 -165°; S14-C15-C16-O17 141°; C15-C16-N18-C19 178°; C16-N18-C19-C20 -163° | 0.018
- 4: C1-C2-O3-C4 86°; C2-O3-C4-C5 -152°; S14-C15-C16-O17 142°; C15-C16-N18-C19 -179°; C16-N18-C19-C20 -171° | 0.057
- 5: C1-C2-O3-C4 180°; C2-O3-C4-C5 -85°; S14-C15-C16-O17 -142°; C15-C16-N18-C19 176°; C16-N18-C19-C20 -7° | 0.155

**CCc1cnccc1S**

- 1: C1-C2-C3-C4 -98°; C7-C8-S9-H18 -3° | 0.000
- 2: C1-C2-C3-C4 3°; C7-C8-S9-H18 1° | 0.025
- 3: C1-C2-C3-C4 100°; C7-C8-S9-H18 178° | 0.037
- 4: C1-C2-C3-C4 2°; C7-C8-S9-H18 171° | 0.062

18
CCc1cnccc1S conformer 1, 0.000 eV
C -0.742 1.975 1.246
C -1.272 0.574 0.939
C -0.452 -0.131 -0.103
C -0.860 -0.138 -1.436
N -0.196 -0.702 -2.445
C 0.952 -1.307 -2.133
C 1.463 -1.375 -0.846
C 0.751 -0.780 0.193
S 1.307 -0.827 1.863
H -0.761 2.594 0.350
H -1.348 2.459 2.010
H 0.286 1.934 1.604
H -1.294 -0.022 1.854
H -2.302 0.643 0.585
H -1.795 0.346 -1.695
H 1.491 -1.765 -2.952
H 2.397 -1.886 -0.661
H 2.376 -1.593 1.627

18
CCc1cnccc1S conformer 2, 0.025 eV
C -1.723 1.897 -0.657
C -1.497 0.439 -0.288
C -0.068 0.056 -0.007
C 0.979 0.974 -0.020
N 2.261 0.686 0.227
C 2.544 -0.587 0.502
C 1.592 -1.596 0.544
C 0.264 -1.273 0.288
S -1.023 -2.471 0.315
H -1.166 2.171 -1.552
H -2.779 2.071 -0.855
H -1.421 2.566 0.148
H -2.099 0.188 0.591
H -1.872 -0.200 -1.092
H 0.774 2.012 -0.244
H 3.583 -0.817 0.698
H 1.888 -2.611 0.770
H -0.238 -3.505 0.632

18
CCc1cnccc1S conformer 3, 0.037 eV
C -0.368 2.202 0.720
C 0.784 1.199 0.642
C 0.412 -0.039 -0.122
C 0.805 -0.164 -1.456
N 0.513 -1.182 -2.263
C -0.220 -2.164 -1.732
C -0.666 -2.165 -0.422
C -0.351 -1.087 0.406
S -0.956 -1.175 2.056
H -0.081 3.082 1.294
H -1.248 1.760 1.186
H -0.652 2.523 -0.280
H 1.128 0.935 1.645
H 1.635 1.666 0.146
H 1.405 0.627 -1.892
H -0.460 -2.992 -2.387
H -1.250 -2.994 -0.046
H -0.431 -0.034 2.506

18
CCc1cnccc1S conformer 4, 0.062 eV
C -0.946 -2.213 -0.757
C -0.562 -1.310 0.406
C 0.011 0.031 0.030
C 0.143 0.431 -1.299
N 0.645 1.597 -1.714
C 1.051 2.442 -0.766
C 0.970 2.167 0.590
C 0.444 0.945 1.001
S 0.402 0.656 2.736
H -0.085 -2.447 -1.381
H -1.707 -1.754 -1.386
H -1.348 -3.150 -0.377
H 0.165 -1.830 1.037
H -1.445 -1.148 1.032
H -0.177 -0.237 -2.086
H 1.457 3.386 -1.104
H 1.307 2.894 1.316
H -0.325 -0.461 2.720